A relaxed molecule: calculated positions (Å); atoms in the order of the SMILES, hydrogens last

**COCCO/C=C/C(C)(C)C**

Bonds of each atom but hydrogen, with their lengths:
C1: O2 1.408, H12 1.093, H13 1.096, H14 1.087
O2: C1 1.408, C3 1.406
C3: O2 1.406, C4 1.510, H15 1.095, H16 1.097
C4: C3 1.510, O5 1.414, H17 1.093, H18 1.092
O5: C4 1.414, C6 1.359
C6: O5 1.359, C7 1.334, H19 1.079
C7: C6 1.334, C8 1.509, H20 1.084
C8: C7 1.509, C9 1.525, C10 1.532, C11 1.532
C9: C8 1.525, H21 1.090, H22 1.091, H23 1.091
C10: C8 1.532, H24 1.091, H25 1.091, H26 1.090
C11: C8 1.532, H27 1.091, H28 1.090, H29 1.092

Angles: C1–O2–C3 111°, O2–C3–C4 107°, C3–C4–O5 107°, C4–O5–C6 116°, O5–C6–C7 127°, C6–C7–C8 125°, C7–C8–C9 113°, C7–C8–C10 109°, C7–C8–C11 109°, C9–C8–C10 109°, C9–C8–C11 109°, C10–C8–C11 109°

C6=C7 E: O5 and C8 on opposite sides

atom,x (Å),y (Å),z (Å)
C1,2.061,3.887,3.144
O2,1.909,2.804,2.257
C3,0.553,2.490,2.055
C4,0.502,1.328,1.092
O5,-0.865,1.021,0.902
C6,-1.140,-0.006,0.056
C7,-0.267,-0.759,-0.615
C8,-0.640,-1.887,-1.545
C9,-2.148,-2.092,-1.646
C10,-0.083,-1.576,-2.938
C11,0.007,-3.177,-1.032
H12,1.638,3.656,4.125
H13,1.572,4.787,2.755
H14,3.126,4.076,3.248
H15,0.071,2.214,2.999
H16,0.012,3.346,1.634
H17,1.034,0.469,1.509
H18,0.971,1.601,0.144
H19,-2.207,-0.148,-0.014
H20,0.797,-0.576,-0.513
H21,-2.581,-2.338,-0.676
H22,-2.645,-1.202,-2.034
H23,-2.360,-2.918,-2.326
H24,-0.290,-2.398,-3.625
H25,0.997,-1.429,-2.900
H26,-0.534,-0.668,-3.339
H27,1.089,-3.065,-0.954
H28,-0.379,-3.437,-0.046
H29,-0.199,-4.005,-1.713